**Reaction energies, calculated (gas phase, 298.15 K, machine-learned potential, ±0.7 kcal/mol)**

reaction: type | ΔH (kcal/mol) | Gibbs energy of reaction (kcal/mol) | log10 K
- C#CCC(CN)OC(C)=O + chlorine (ClCl) → C#CCC(CN)OC(=O)CCl + hydrogen chloride (Cl): chlorination of a saturated carbon | -23.1 | -22.1 | 16.2
- C#CCC(CN)OC(C)=O + methane (C) → propyne (C#CC) + CC(=O)OC(C)CN: exchange of groups with methane | 1.2 | -0.3 | 0.2
- C#CCC(CN)OC(C)=O + chlorine (ClCl) → C#CCC(Cl)(CN)OC(C)=O + hydrogen chloride (Cl): chlorination of a saturated carbon | -29.6 | -28.3 | 20.8
- C#CCC(CN)OC(C)=O + hydrogen ([H][H]) → C=CCC(CN)OC(C)=O: hydrogenation of the C#C bond to C=C | -40.7 | -31.9 | 23.4